Distorted molecules: calculated positions (Å) and forces (eV/Å, ±0.009); atoms in the order of the SMILES, hydrogens last

C#C/C=N\COC(C)=O

Energy above the relaxed shape: 0.896 eV

atom x y z Fx Fy Fz
C1 2.034 -2.797 1.780 1.181 0.014 1.167
C2 1.224 -2.634 0.917 -0.693 0.378 -0.187
C3 0.248 -2.378 -0.067 -0.484 0.335 -1.760
N4 0.005 -1.253 -0.651 -1.058 -1.569 0.409
C5 0.611 -0.131 -0.134 4.106 2.219 -0.026
O6 0.181 1.093 -0.767 -1.881 -0.292 1.148
C7 -1.033 1.556 -0.207 1.580 0.391 -0.708
C8 -1.501 2.788 -0.905 -3.364 -5.596 -0.741
O9 -1.551 1.065 0.741 -0.295 -0.720 0.561
H10 2.774 -2.839 2.549 -0.181 -0.166 -0.197
H11 -0.266 -3.215 -0.509 -0.069 -0.374 0.133
H12 1.750 -0.120 -0.423 -1.870 -0.222 0.486
H13 0.606 -0.040 0.967 -0.442 -0.015 -0.485
H14 -2.376 3.130 -0.475 -1.361 0.972 1.072
H15 -0.772 3.389 -1.010 4.959 4.686 -0.444
H16 -1.753 2.458 -1.903 -0.129 -0.042 -0.430

COc1ccc(/C(CC=O)=N\O)cc1

Energy above the relaxed shape: 1.226 eV

atom x y z Fx Fy Fz
C1 -3.847 0.663 1.771 -2.225 1.965 2.421
O2 -3.707 -0.283 0.868 6.671 -2.514 -4.082
C3 -2.139 -0.288 0.444 -2.693 -0.617 0.160
C4 -1.176 0.564 0.974 -0.801 -0.026 0.183
C5 0.141 0.465 0.536 0.047 -0.021 -0.034
C6 0.523 -0.453 -0.445 -0.191 -0.052 -0.021
C7 1.938 -0.510 -0.856 0.084 -0.008 -0.019
C8 2.994 -0.005 0.098 -0.027 -0.021 0.062
C9 3.213 1.479 -0.076 0.013 0.077 -0.011
O10 3.145 2.288 0.816 -0.010 -0.046 -0.026
N11 2.437 -0.890 -1.979 -0.077 0.003 -0.032
O12 1.482 -1.273 -2.927 0.033 0.012 0.048
C13 -0.465 -1.309 -0.960 0.200 0.011 -0.036
C14 -1.770 -1.233 -0.518 -0.756 0.212 0.392
H15 -3.668 1.682 1.426 0.093 0.130 -0.111
H16 -3.323 0.502 2.714 0.141 -0.063 0.091
H17 -4.910 0.509 1.917 -0.488 0.985 1.028
H18 -1.426 1.299 1.723 -0.006 0.023 0.024
H19 0.870 1.132 0.975 -0.040 0.000 0.003
H20 2.745 -0.215 1.136 0.010 -0.003 -0.019
H21 3.933 -0.494 -0.161 0.014 -0.013 -0.003
H22 3.448 1.789 -1.110 0.003 -0.002 0.015
H23 2.032 -1.477 -3.686 0.007 -0.003 -0.008
H24 -0.205 -2.043 -1.704 -0.015 0.009 0.008
H25 -2.528 -1.896 -0.907 0.012 -0.037 -0.036

COC(=O)CCCc1ccncc1

Energy above the relaxed shape: 0.302 eV

atom x y z Fx Fy Fz
C1 -2.385 1.767 2.547 -0.917 -0.718 0.168
O2 -1.979 1.559 1.187 -0.391 0.192 0.156
C3 -0.678 1.756 0.983 0.544 -0.042 0.683
O4 0.083 2.020 1.887 0.004 0.063 -0.214
C5 -0.296 1.601 -0.452 -0.787 -1.132 0.375
C6 1.191 1.418 -0.630 -0.025 -0.579 -2.627
C7 1.761 0.126 -0.078 -0.557 -0.853 2.057
C8 1.068 -1.145 -0.583 0.387 1.188 0.338
C9 0.059 -1.773 0.149 0.150 -0.840 -1.233
C10 -0.576 -2.886 -0.402 -0.235 0.329 0.465
N11 -0.273 -3.347 -1.608 -0.540 -1.142 -0.400
C12 0.684 -2.767 -2.303 1.046 1.375 0.371
C13 1.394 -1.645 -1.832 -0.927 -0.863 0.132
H14 -2.202 2.783 2.881 0.163 0.024 -0.097
H15 -1.878 1.051 3.207 -0.094 0.337 -0.206
H16 -3.472 1.560 2.550 0.662 0.152 0.008
H17 -0.916 0.760 -0.841 0.643 0.429 0.098
H18 -0.692 2.472 -0.933 0.045 0.627 -0.522
H19 1.379 1.396 -1.762 -0.153 0.248 1.422
H20 1.718 2.254 -0.222 0.333 0.498 0.249
H21 2.834 0.074 -0.258 -0.019 -0.002 -0.220
H22 1.652 0.145 1.054 0.126 -0.002 -1.229
H23 -0.254 -1.456 1.097 -0.150 0.627 1.204
H24 -1.383 -3.407 0.154 0.648 0.382 -0.486
H25 0.971 -3.140 -3.270 -0.326 -0.428 -0.229
H26 2.143 -1.175 -2.432 0.370 0.130 -0.262

C=CC[C@H](C=C)SC#N

Energy above the relaxed shape: 3.738 eV

atom x y z Fx Fy Fz
C1 -3.180 0.376 -0.750 -0.100 0.390 1.123
C2 -2.028 -0.264 -0.895 -0.944 0.731 -3.731
C3 -1.053 -0.723 0.016 2.874 -1.562 5.320
C4 0.485 -0.111 -0.128 -4.619 1.041 0.856
C5 1.354 -0.525 0.898 4.724 -1.974 3.531
C6 2.716 -1.009 0.652 -9.633 3.861 19.105
S7 0.195 1.803 0.156 0.917 -1.323 -0.882
C8 1.839 2.131 -0.094 4.964 2.696 0.056
N9 2.995 2.542 -0.162 -5.308 -2.110 0.150
H10 -3.586 0.649 0.193 -0.027 -0.060 1.071
H11 -3.793 0.778 -1.521 0.042 -0.231 -0.999
H12 -1.777 -0.388 -1.959 0.180 -0.204 0.340
H13 -0.869 -1.891 0.037 -0.549 2.220 -0.264
H14 -1.383 -0.442 1.171 0.803 -0.747 -2.721
H15 0.860 -0.321 -1.069 0.609 0.109 -2.102
H16 0.955 -0.383 2.016 1.104 -0.428 -2.586
H17 2.935 -1.155 -0.144 5.265 -2.970 -17.073
H18 3.261 -1.384 1.551 -0.300 0.560 -1.195

CC(=O)OCc1ccc(Cl)cc1

Energy above the relaxed shape: 0.468 eV

atom x y z Fx Fy Fz
C1 -2.465 2.512 0.458 -0.261 -0.532 0.630
C2 -1.563 1.485 1.089 1.388 -0.098 -0.637
O3 -0.606 1.692 1.815 -1.286 0.118 -0.347
O4 -1.826 0.253 0.584 -0.201 0.735 0.532
C5 -0.951 -0.762 1.059 -0.245 -2.006 -0.971
C6 0.280 -0.907 0.158 -1.430 1.049 2.291
C7 0.241 -1.623 -0.981 -3.072 -2.355 -2.665
C8 1.294 -1.726 -1.838 2.000 0.306 -0.387
C9 2.511 -1.074 -1.442 -1.365 -1.171 -1.652
Cl10 3.843 -1.213 -2.500 0.652 -0.039 -0.362
C11 2.594 -0.335 -0.313 -1.057 0.288 1.064
C12 1.424 -0.249 0.473 2.125 1.103 1.757
H13 -2.311 3.440 0.976 0.047 0.458 -0.069
H14 -3.501 2.194 0.577 0.036 0.038 -0.038
H15 -2.267 2.583 -0.609 0.172 0.045 0.075
H16 -1.590 -1.680 1.005 0.690 0.598 -0.114
H17 -0.696 -0.636 2.095 0.231 0.425 0.288
H18 -0.742 -2.138 -1.303 1.621 0.835 0.686
H19 1.260 -2.283 -2.793 -0.007 0.430 0.849
H20 3.502 0.156 -0.021 0.189 0.117 0.044
H21 1.498 0.301 1.439 -0.230 -0.341 -0.973

N#CCCC(=O)O/N=C\N

Energy above the relaxed shape: 0.525 eV

atom x y z Fx Fy Fz
N1 1.706 1.498 0.838 0.135 0.018 -0.076
C2 0.652 1.348 1.286 -0.224 -0.016 0.293
C3 -0.686 1.109 1.828 0.119 0.490 3.324
C4 -1.170 -0.322 1.547 0.046 0.044 0.221
C5 -1.348 -0.544 0.061 0.042 0.045 -0.041
O6 -2.362 -0.342 -0.540 -0.030 0.000 -0.007
O7 -0.172 -0.939 -0.467 0.016 -0.014 -0.001
N8 -0.254 -1.231 -1.876 -0.019 0.002 0.019
C9 0.868 -0.886 -2.401 0.007 0.004 -0.008
N10 1.946 -0.331 -1.804 -0.009 0.003 0.029
H11 -1.374 1.831 1.389 0.012 0.031 0.197
H12 -0.649 1.323 3.116 -0.084 -0.607 -3.903
H13 -0.464 -1.041 1.956 -0.011 0.008 -0.018
H14 -2.140 -0.456 2.015 -0.010 -0.006 0.000
H15 0.946 -1.108 -3.456 -0.001 -0.002 0.001
H16 2.654 0.061 -2.394 0.007 0.004 -0.008
H17 1.854 0.069 -0.884 0.002 -0.005 -0.020

CN(C)CC[C@H](S)Cl

Energy above the relaxed shape: 2.892 eV

atom x y z Fx Fy Fz
C1 0.568 -1.776 -0.464 -6.070 1.288 -6.582
N2 -0.402 -0.588 -0.735 0.884 -2.742 3.256
C3 -1.691 -1.150 -1.130 -0.594 -0.632 0.133
C4 -0.598 -0.082 0.626 -4.271 -0.256 1.867
C5 0.595 0.573 1.262 -1.944 2.295 -1.922
C6 0.859 1.790 0.369 2.315 -1.719 -1.870
S7 2.363 2.585 0.985 1.001 1.063 -1.466
Cl8 -0.469 2.862 0.192 -0.972 0.917 0.074
H9 1.445 -1.459 -0.243 5.614 1.543 1.532
H10 0.438 -2.230 -1.449 1.637 0.042 -0.657
H11 0.112 -2.545 -0.027 -1.603 -2.445 3.576
H12 -2.339 -0.268 -1.079 -0.552 -0.706 -0.019
H13 -1.681 -1.516 -2.138 0.339 0.190 -0.825
H14 -2.101 -2.102 -0.586 0.754 1.915 0.007
H15 -1.017 -0.758 1.496 1.027 -0.401 -1.904
H16 -1.647 0.487 0.580 2.731 0.155 0.158
H17 0.230 1.005 2.143 -0.021 -0.016 2.017
H18 1.456 -0.042 1.326 0.622 -0.455 0.330
H19 0.976 1.257 -0.624 0.334 1.310 0.726
H20 2.888 3.367 -0.134 -1.231 -1.344 1.568

C/C(=C\C#N)C1CCC1

Energy above the relaxed shape: 0.529 eV

atom x y z Fx Fy Fz
C1 0.441 -1.432 -1.586 -1.943 2.606 -0.518
C2 0.704 -0.491 -0.437 1.032 -0.613 0.305
C3 1.972 -0.067 -0.172 -2.745 0.544 1.096
C4 3.036 -0.301 -1.000 4.441 -1.043 -3.433
N5 3.968 -0.489 -1.723 -2.642 0.518 2.061
C6 -0.448 -0.190 0.494 1.869 -3.378 -0.157
C7 -0.338 0.816 1.593 0.065 2.360 -1.450
C8 -1.818 1.133 1.311 -0.482 -0.318 0.285
C9 -1.643 0.476 -0.051 -1.209 1.320 -1.850
H10 -0.013 -2.314 -1.243 -0.418 -1.354 0.560
H11 -0.359 -0.946 -2.232 0.863 -0.523 0.567
H12 1.267 -1.627 -2.214 0.995 -0.204 -0.398
H13 2.146 0.567 0.677 0.086 0.141 0.243
H14 -0.746 -1.182 0.952 0.198 0.807 -0.463
H15 0.282 1.682 1.225 -0.466 -0.750 0.608
H16 -0.071 0.530 2.560 0.599 -0.483 1.430
H17 -2.133 2.151 1.323 -0.232 0.681 0.158
H18 -2.489 0.522 1.912 0.040 0.098 0.207
H19 -1.359 1.215 -0.834 -0.078 -0.272 0.538
H20 -2.456 -0.105 -0.483 0.025 -0.139 0.215